# Electron affinities of radicals, computed (gas phase, 298.15 K, machine-learned potential, ±0.6 kcal/mol)

radical: anion; electron affinity (kcal/mol)
CC(C)C1C[C](S(C)(=O)=O)Cc2nccnc21: CC(C)C1C[C-](S(C)(=O)=O)Cc2nccnc21; 49.0
N#C[CH]C1CC(=O)N1: N#C[CH-]C1CC(=O)N1; 49.9
N#CCC1[CH]C(=O)N1: N#CCC1[CH-]C(=O)N1; 52.7
CS(=O)(=O)c1cccc(C[CH]C(=O)O)c1: CS(=O)(=O)c1cccc(C[CH-]C(=O)O)c1; 54.3
NC(=O)c1c[nH]c2cc(C[O])ccc12: NC(=O)c1c[nH]c2cc(C[O-])ccc12; 54.5
[CH2]S(=O)(=O)c1cccc(CCC(=O)O)c1: [CH2-]S(=O)(=O)c1cccc(CCC(=O)O)c1; 55.8
[CH2]S(=O)(=O)C1Cc2nccnc2C(C(C)C)C1: [CH2-]S(=O)(=O)C1Cc2nccnc2C(C(C)C)C1; 57.5
CSc1cccc([N]C[N+](=O)[O-])c1: CSc1cccc([N-]C[N+](=O)[O-])c1; 60.1
[NH]C(=O)c1c[nH]c2cc(CO)ccc12: [NH-]C(=O)c1c[nH]c2cc(CO)ccc12; 68.4
NC(=O)C1=C[N]c2cc(CO)ccc21: NC(=O)c1c[n-]c2cc(CO)ccc12; 72.2
N#CCC1CC(=O)[N]1: N#CCC1CC(=O)[N-]1; 77.0
CS(=O)(=O)c1cccc(CCC([O])=O)c1: CS(=O)(=O)c1cccc(CCC(=O)[O-])c1; 91.7